**Computed reaction thermochemistry (gas phase, 298.15 K, ±4 kJ/mol)**

reaction: type; ΔH (kJ/mol); Gibbs energy of reaction (kJ/mol)
C=CCC(=O)c1cccc(C(F)(F)F)c1 + C = C=CCC=O + Cc1cccc(C(F)(F)F)c1: exchange of groups with methane; 39; 23
C=CCC(=O)c1cccc(C(F)(F)F)c1 + O = CC(O)CC(=O)c1cccc(C(F)(F)F)c1: addition of water to the C=C bond; -65; -17
C=CCC(=O)c1cccc(C(F)(F)F)c1 + Br = CC(Br)CC(=O)c1cccc(C(F)(F)F)c1: addition of hydrogen bromide to the C=C bond; -84; -37
C=CCC(=O)c1cccc(C(F)(F)F)c1 + CN = C=CCC(=NC)c1cccc(C(F)(F)F)c1 + O: imine formation with methylamine; -7; -1
C=CCC(=O)c1cccc(C(F)(F)F)c1 + C#N = C=CCC(O)(C#N)c1cccc(C(F)(F)F)c1: addition of hydrogen cyanide to the carbonyl group; -42; 6
C=CCC(=O)c1cccc(C(F)(F)F)c1 + O[N+](=O)[O-] = C=CCC(=O)c1cc([N+](=O)[O-])cc(C(F)(F)F)c1 + O: nitration of the aromatic ring with nitric acid; -116; -110
C=CCC(=O)c1cccc(C(F)(F)F)c1 + Cl = CC(Cl)CC(=O)c1cccc(C(F)(F)F)c1: addition of hydrogen chloride to the C=C bond; -76; -30
C=CCC(=O)c1cccc(C(F)(F)F)c1 + C = C=CCC + O=Cc1cccc(C(F)(F)F)c1: exchange of groups with methane; 33; 23